Calculated conformers (isolated molecules, atoms numbered as in the SMILES, hydrogens last, ±0.004 eV)

**CC(C)(C)[C@H]1C(=O)N[C@H]1c1ccc(N)cc1**

conformer	shape	ΔE (eV)
1	C1-C2-C5-C6 70°; N8-C9-C10-C11 15°; C12-C13-N14-H31 157°	0.000
2	C1-C2-C5-C6 71°; N8-C9-C10-C11 -164°; C12-C13-N14-H31 157°	0.001

**CC(C)(C)[C@H]1C(=O)N[C@@H]1c1ccc(N)cc1**

conformer	shape	ΔE (eV)
1	C1-C2-C5-C6 -167°; N8-C9-C10-C11 148°; C12-C13-N14-H31 157°	0.000
2	C1-C2-C5-C6 75°; N8-C9-C10-C11 145°; C12-C13-N14-H31 -27°	0.000

**COC(=O)C[C@H](C)CCN**

conformer	shape	ΔE (eV)
1	C1-O2-C3-O4 -1°; O2-C3-C5-C6 -100°; C3-C5-C6-C7 64°; C5-C6-C8-C9 -52°; C6-C8-C9-N10 -53°	0.000
2	C1-O2-C3-O4 1°; O2-C3-C5-C6 -163°; C3-C5-C6-C7 -168°; C5-C6-C8-C9 -171°; C6-C8-C9-N10 177°	0.004
3	C1-O2-C3-O4 2°; O2-C3-C5-C6 -164°; C3-C5-C6-C7 -167°; C5-C6-C8-C9 -173°; C6-C8-C9-N10 61°	0.004
4	C1-O2-C3-O4 -2°; O2-C3-C5-C6 162°; C3-C5-C6-C7 -69°; C5-C6-C8-C9 -178°; C6-C8-C9-N10 59°	0.011
5	C1-O2-C3-O4 1°; O2-C3-C5-C6 -161°; C3-C5-C6-C7 63°; C5-C6-C8-C9 -47°; C6-C8-C9-N10 -53°	0.017